# Computed enthalpies of isomers (isolated molecules, 298.15 K)

## C7H11FO (±1.7 kJ/mol)

{"isomer": "C=CC[C@H](F)C[C@H]1CO1", "delta_h_relative_to_the_lowest_isomer_listed_kj_per_mol": 90.4}
{"isomer": "CC#CC[C@H](F)CCO", "delta_h_relative_to_the_lowest_isomer_listed_kj_per_mol": 75.9}
{"isomer": "C=CC[C@H](CF)CC=O", "delta_h_relative_to_the_lowest_isomer_listed_kj_per_mol": 6.6}
{"isomer": "C=CCC[C@H](F)CC=O", "delta_h_relative_to_the_lowest_isomer_listed_kj_per_mol": 3.6}
{"isomer": "C=C(C)[C@H](CF)CC=O", "delta_h_relative_to_the_lowest_isomer_listed_kj_per_mol": 0.0}

## C3H7BClNO4 (±1.9 kJ/mol)

{"isomer": "O=C(O)[C@H](NCCl)B(O)O", "delta_h_relative_to_the_lowest_isomer_listed_kj_per_mol": 91.3}
{"isomer": "O=C(O)[C@H](CCl)NB(O)O", "delta_h_relative_to_the_lowest_isomer_listed_kj_per_mol": 0.0}

## C15H13N5OS (±4 kJ/mol)

{"isomer": "O=Cc1c[nH]nc1CN(/C=C/c1csnn1)c1ccccc1", "delta_h_relative_to_the_lowest_isomer_listed_kj_per_mol": 133.1}
{"isomer": "Nc1ccccc1[C@H](Cc1nncs1)C(=O)c1cnccn1", "delta_h_relative_to_the_lowest_isomer_listed_kj_per_mol": 0.0}

## C5H7NO2 (±0.8 kJ/mol)

{"isomer": "O=C1C[C@H]([C@H]2CO2)N1", "delta_h_relative_to_the_lowest_isomer_listed_kj_per_mol": 0.8}
{"isomer": "O=C1C[C@H]([C@@H]2CO2)N1", "delta_h_relative_to_the_lowest_isomer_listed_kj_per_mol": 0.0}